## Computed electron affinities of radicals (gas phase, 298.15 K, ±0.5 kcal/mol)

radical: anion, electron affinity (kcal/mol)
N#CC=CC=CB([O])O: N#CC=CC=CB([O-])O, 83.8